Bonds broken and formed, calculated (gas phase, 298.15 K, bond dissociation enthalpies in kJ/mol, machine-learned potential, ±2 kJ/mol)

S=C(Cl)CC1CCC1 + ClCl -> S=C(Cl)CC1(Cl)CCC1 + Cl
Broken: C-H in S=C(Cl)CC1CCC1 406.4, Cl-Cl in ClCl 242.0
Formed: C-Cl in S=C(Cl)CC1(Cl)CCC1 348.3, H-Cl in Cl 431.1
ΔH = 648.4 - 779.4 = -131.0 kJ/mol